**Calculated conformers (gas phase, atoms numbered as in the SMILES, hydrogens last, machine-learned potential, ±0.004 eV)**

NC(=O)[C@@]12CCOC[C@H]1NCC[C@@H]1CON[C@@H]12

conformer: shape, ΔE (eV)
- 1: H18-N1-C2-O3 -173°; N1-C2-C4-C5 -162°; C2 on C4 axial; C17 on C4 equatorial; N10 on C9 equatorial; hydrogen bond N1-H···N10 1.92 Å, 0.000
- 2: H18-N1-C2-O3 -170°; N1-C2-C4-C5 -164°; C2 on C4 axial; C17 on C4 equatorial; N10 on C9 equatorial; hydrogen bond N1-H···N10 1.93 Å, 0.042
- 3: H18-N1-C2-O3 7°; N1-C2-C4-C5 -115°; C2 on C4 axial; C17 on C4 equatorial; N10 on C9 equatorial; hydrogen bond N1-H···N10 1.98 Å, 0.045
- 4: H18-N1-C2-O3 -8°; N1-C2-C4-C5 53°; C2 on C4 axial; C17 on C4 equatorial; N10 on C9 equatorial; hydrogen bond N10-H···O3 2.27 Å, 0.103
- 5: H18-N1-C2-O3 -169°; N1-C2-C4-C5 -156°; hydrogen bond N1-H···N10 1.90 Å, 0.229

NC(=O)[C@@]12CCS[C@@H]1[C@@H](/N=C\c1nnno1)[C@@H]2Br

- 1: H19-N1-C2-O3 170°; N1-C2-C4-C5 -62°; C8-C9-N10-C11 -113°; N10-C11-C12-N13 -2°, 0.000
- 2: H19-N1-C2-O3 172°; N1-C2-C4-C5 -64°; C8-C9-N10-C11 -108°; N10-C11-C12-N13 177°, 0.020
- 3: H19-N1-C2-O3 -172°; N1-C2-C4-C5 67°; C8-C9-N10-C11 -110°; N10-C11-C12-N13 -10°, 0.023
- 4: H19-N1-C2-O3 5°; N1-C2-C4-C5 94°; C8-C9-N10-C11 -145°; N10-C11-C12-N13 -4°, 0.054